Enthalpies of homolysis (calculated, isolated molecules, 298.15 K, ±0.5 kcal/mol)

**CS(=O)(=O)c1ccncc1Cl**

bond: radicals formed; enthalpy of homolysis (kcal/mol)
- C-S: [CH3] (methyl radical) + O=[S](=O)c1ccncc1Cl; 73.2
- C-S: C[S](=O)=O + Clc1[c]ccnc1; 78.9
- C-Cl: CS(=O)(=O)c1[c]cncc1 + [Cl] (chlorine atom); 94.9
- C-H: [CH2]S(=O)(=O)c1ccncc1Cl + [H] (hydrogen atom); 104.5
- C-H: CS(=O)(=O)c1[c]cncc1Cl + [H] (hydrogen atom); 115.5
- C-H: CS(=O)(=O)c1c[c]ncc1Cl + [H] (hydrogen atom); 108.9
- C-H: CS(=O)(=O)c1ccn[c]c1Cl + [H] (hydrogen atom); 108.9

**CS(=O)(=O)c1ccncc1F**

- C-S: [CH3] (methyl radical) + O=[S](=O)c1ccncc1F; 73.9
- C-S: C[S](=O)=O + Fc1[c]ccnc1; 79.8
- C-F: CS(=O)(=O)c1[c]cncc1 + [F] (fluorine atom); 124.1
- C-H: [CH2]S(=O)(=O)c1ccncc1F + [H] (hydrogen atom); 104.6
- C-H: CS(=O)(=O)c1[c]cncc1F + [H] (hydrogen atom); 115.7
- C-H: CS(=O)(=O)c1c[c]ncc1F + [H] (hydrogen atom); 109.1
- C-H: CS(=O)(=O)c1ccn[c]c1F + [H] (hydrogen atom); 108.4

**CS(=O)(=O)c1ccncc1O**

- C-S: [CH3] (methyl radical) + O=[S](=O)c1ccncc1O; 73.5
- C-S: C[S](=O)=O + Oc1[c]ccnc1; 85.1
- C-O: CS(=O)(=O)c1[c]cncc1 + [OH] (hydroxyl radical); 116.8
- C-H: [CH2]S(=O)(=O)c1ccncc1O + [H] (hydrogen atom); 104.6
- C-H: CS(=O)(=O)c1[c]cncc1O + [H] (hydrogen atom); 114.0
- C-H: CS(=O)(=O)c1c[c]ncc1O + [H] (hydrogen atom); 109.2
- C-H: CS(=O)(=O)c1ccn[c]c1O + [H] (hydrogen atom); 108.1
- O-H: CS(=O)(=O)c1ccncc1[O] + [H] (hydrogen atom); 93.9

**CS(=O)(=O)c1ccncc1S**

- C-S: [CH3] (methyl radical) + O=[S](=O)c1ccncc1S; 73.9
- C-S: C[S](=O)=O + Sc1[c]ccnc1; 81.2
- C-S: CS(=O)(=O)c1[c]cncc1 + [SH] (sulfanyl radical); 90.0
- C-H: [CH2]S(=O)(=O)c1ccncc1S + [H] (hydrogen atom); 104.7
- C-H: CS(=O)(=O)c1[c]cncc1S + [H] (hydrogen atom); 115.1
- C-H: CS(=O)(=O)c1c[c]ncc1S + [H] (hydrogen atom); 108.7
- C-H: CS(=O)(=O)c1ccn[c]c1S + [H] (hydrogen atom); 108.0
- S-H: CS(=O)(=O)c1ccncc1[S] + [H] (hydrogen atom); 84.6

**CS(=O)(=O)c1ccncc1S(C)(=O)=O**

- C-S: [CH3] (methyl radical) + CS(=O)(=O)c1cnccc1[S](=O)=O; 73.2
- C-S: C[S](=O)=O + CS(=O)(=O)c1[c]ccnc1; 79.5
- C-S: CS(=O)(=O)c1[c]cncc1 + C[S](=O)=O; 81.0
- C-S: CS(=O)(=O)c1ccncc1[S](=O)=O + [CH3] (methyl radical); 73.3
- C-H: [CH2]S(=O)(=O)c1ccncc1S(C)(=O)=O + [H] (hydrogen atom); 104.2
- C-H: CS(=O)(=O)c1[c]cncc1S(C)(=O)=O + [H] (hydrogen atom); 115.4
- C-H: CS(=O)(=O)c1c[c]ncc1S(C)(=O)=O + [H] (hydrogen atom); 108.3
- C-H: CS(=O)(=O)c1[c]nccc1S(C)(=O)=O + [H] (hydrogen atom); 109.6
- C-H: [CH2]S(=O)(=O)c1cnccc1S(C)(=O)=O + [H] (hydrogen atom); 104.2

**CS(=O)(=O)c1cnccc1-c1ccccc1**

- C-S: [CH3] (methyl radical) + O=[S](=O)c1cnccc1-c1ccccc1; 72.8
- C-S: C[S](=O)=O + [c]1cnccc1-c1ccccc1; 79.3
- C-C: CS(=O)(=O)c1[c]ccnc1 + [c]1ccccc1 (phenyl radical); 117.0
- C-H: [CH2]S(=O)(=O)c1cnccc1-c1ccccc1 + [H] (hydrogen atom); 104.2
- C-H: CS(=O)(=O)c1[c]nccc1-c1ccccc1 + [H] (hydrogen atom); 108.6
- C-H: CS(=O)(=O)c1cn[c]cc1-c1ccccc1 + [H] (hydrogen atom); 107.7
- C-H: CS(=O)(=O)c1cnc[c]c1-c1ccccc1 + [H] (hydrogen atom); 113.8
- C-H: CS(=O)(=O)c1cnccc1-c1[c]cccc1 + [H] (hydrogen atom); 113.1
- C-H: CS(=O)(=O)c1cnccc1-c1c[c]ccc1 + [H] (hydrogen atom); 112.9
- C-H: CS(=O)(=O)c1cnccc1-c1cc[c]cc1 + [H] (hydrogen atom); 113.0

**CS(=O)(=O)c1cnccc1Br**

- C-S: [CH3] (methyl radical) + O=[S](=O)c1cnccc1Br; 72.7
- C-S: C[S](=O)=O + Brc1[c]cncc1; 79.5
- C-Br: CS(=O)(=O)c1[c]ccnc1 + [Br] (bromine atom); 79.3
- C-H: [CH2]S(=O)(=O)c1cnccc1Br + [H] (hydrogen atom); 104.3
- C-H: CS(=O)(=O)c1[c]nccc1Br + [H] (hydrogen atom); 109.3
- C-H: CS(=O)(=O)c1cn[c]cc1Br + [H] (hydrogen atom); 108.0
- C-H: CS(=O)(=O)c1cnc[c]c1Br + [H] (hydrogen atom); 114.6

**CS(=O)(=O)c1cnccc1C#N**

- C-S: [CH3] (methyl radical) + N#Cc1ccncc1[S](=O)=O; 73.9
- C-S: C[S](=O)=O + N#Cc1[c]cncc1; 79.7
- C-C: CS(=O)(=O)c1[c]ccnc1 + [C]#N; 128.7
- C-H: [CH2]S(=O)(=O)c1cnccc1C#N + [H] (hydrogen atom); 104.4
- C-H: CS(=O)(=O)c1[c]nccc1C#N + [H] (hydrogen atom); 110.4
- C-H: CS(=O)(=O)c1cn[c]cc1C#N + [H] (hydrogen atom); 108.4
- C-H: CS(=O)(=O)c1cnc[c]c1C#N + [H] (hydrogen atom); 115.4